**Computed conformers (isolated molecules, atoms numbered as in the SMILES, hydrogens last, ±0.4 kJ/mol)**

COc1ccc([P@@H]Cc2ccc(C)cc2)cc1

{"conformer": "1", "shape": "C1-O2-C3-C4 -180°; C5-C6-P7-C8 96°; C6-P7-C8-C9 48°; P7-C8-C9-C10 -94°", "delta_e_kj_per_mol": 0.00}
{"conformer": "2", "shape": "C1-O2-C3-C4 -179°; C5-C6-P7-C8 95°; C6-P7-C8-C9 47°; P7-C8-C9-C10 83°", "delta_e_kj_per_mol": 0.08}
{"conformer": "3", "shape": "C1-O2-C3-C4 -179°; C5-C6-P7-C8 95°; C6-P7-C8-C9 48°; P7-C8-C9-C10 82°", "delta_e_kj_per_mol": 0.14}
{"conformer": "4", "shape": "C1-O2-C3-C4 178°; C5-C6-P7-C8 -81°; C6-P7-C8-C9 47°; P7-C8-C9-C10 82°", "delta_e_kj_per_mol": 0.27}
{"conformer": "5", "shape": "C1-O2-C3-C4 179°; C5-C6-P7-C8 -73°; C6-P7-C8-C9 -70°; P7-C8-C9-C10 94°", "delta_e_kj_per_mol": 2.64}

COc1ccc([P@@H]Cc2cccs2)cc1

{"conformer": "1", "shape": "C1-O2-C3-C4 0°; C5-C6-P7-C8 -80°; C6-P7-C8-C9 46°; P7-C8-C9-C10 -95°", "delta_e_kj_per_mol": 0.00}
{"conformer": "2", "shape": "C1-O2-C3-C4 -1°; C5-C6-P7-C8 100°; C6-P7-C8-C9 46°; P7-C8-C9-C10 -96°", "delta_e_kj_per_mol": 0.17}
{"conformer": "3", "shape": "C1-O2-C3-C4 0°; C5-C6-P7-C8 104°; C6-P7-C8-C9 -68°; P7-C8-C9-C10 94°", "delta_e_kj_per_mol": 3.49}
{"conformer": "4", "shape": "C1-O2-C3-C4 1°; C5-C6-P7-C8 106°; C6-P7-C8-C9 -71°; P7-C8-C9-C10 88°", "delta_e_kj_per_mol": 3.70}
{"conformer": "5", "shape": "C1-O2-C3-C4 -180°; C5-C6-P7-C8 101°; C6-P7-C8-C9 -68°; P7-C8-C9-C10 94°", "delta_e_kj_per_mol": 4.40}

CP(C)C[P@@H]C1CCC1

{"conformer": "1", "shape": "C1-P2-C4-P5 73°; P2-C4-P5-C6 73°; C4-P5-C6-C7 53°", "delta_e_kj_per_mol": 0.00}
{"conformer": "2", "shape": "C1-P2-C4-P5 -173°; P2-C4-P5-C6 -168°; C4-P5-C6-C7 162°", "delta_e_kj_per_mol": 1.38}
{"conformer": "3", "shape": "C1-P2-C4-P5 176°; P2-C4-P5-C6 -170°; C4-P5-C6-C7 162°", "delta_e_kj_per_mol": 2.76}
{"conformer": "4", "shape": "C1-P2-C4-P5 75°; P2-C4-P5-C6 78°; C4-P5-C6-C7 168°", "delta_e_kj_per_mol": 3.24}
{"conformer": "5", "shape": "C1-P2-C4-P5 -56°; P2-C4-P5-C6 -175°; C4-P5-C6-C7 162°", "delta_e_kj_per_mol": 3.24}